**Calculated bonds broken and formed (isolated molecules, 298.15 K, bond dissociation enthalpies in kJ/mol, from a machine-learned potential, ±1.9 kJ/mol)**

CC(C)(O)CCl + CCl → CC(C)(C)O + ClCCl: ΔH 19.3 kJ/mol
  broken: C-C in CC(C)(O)CCl 360.0, C-Cl in CCl 349.7
  formed: C-C in CC(C)(C)O 360.6, C-Cl in ClCCl 329.8